Geometry of NN[C@@H]1CCS[C@@]2(F)OCC[C@@H](C(=O)O)C[C@H]12, C10H17FN2O3S, computed (gas phase, Å, at the energy minimum)

Rotational constants (GHz): 0.586, 0.377, 0.319

34
C10H17FN2O3S
N 0.177 -1.425 2.809
N -0.521 -2.060 1.733
C -1.076 -1.093 0.796
C -1.958 -1.851 -0.196
C -1.170 -2.781 -1.106
S 0.047 -1.914 -2.132
C 0.875 -0.918 -0.861
F 1.635 -1.754 -0.052
O 1.822 -0.143 -1.497
C 1.418 1.136 -1.998
C 1.697 2.230 -0.983
C 0.780 2.233 0.235
C -0.579 2.793 -0.119
O -0.931 3.161 -1.211
O -1.398 2.843 0.952
C 0.629 0.863 0.916
C -0.103 -0.158 0.031
H 1.162 -1.327 2.585
H 0.108 -2.042 3.606
H 0.111 -2.680 1.244
H -1.711 -0.435 1.392
H -2.680 -2.439 0.371
H -2.506 -1.134 -0.809
H -1.832 -3.273 -1.817
H -0.666 -3.564 -0.541
H 2.033 1.295 -2.881
H 0.377 1.118 -2.318
H 2.727 2.108 -0.645
H 1.624 3.192 -1.490
H 1.192 2.920 0.980
H -2.228 3.224 0.639
H 1.623 0.498 1.176
H 0.079 0.985 1.845
H -0.754 0.391 -0.655